**Computed bond dissociation enthalpies (isolated molecules, 298.15 K, machine-learned potential, ±0.5 kcal/mol)**

**CC(C)(C)CSC[N+](=O)[O-]**

| bond | radicals formed | bond dissociation enthalpy (kcal/mol) |
| --- | --- | --- |
| C-C | [CH3] (methyl radical) + C[C](C)CSC[N+](=O)[O-] | 86.2 |
| C-C | C[C](C)C (tert-butyl radical) + [CH2]SC[N+](=O)[O-] | 81.7 |
| C-S | [CH2]C(C)(C)C + O=[N+]([O-])C[S] | 76.8 |
| C-S | CC(C)(C)C[S] + [CH2][N+](=O)[O-] | 71.7 |
| C-H | [CH2]C(C)(C)CSC[N+](=O)[O-] + [H] (hydrogen atom) | 102.5 |
| C-H | CC(C)(C)[CH]SC[N+](=O)[O-] + [H] (hydrogen atom) | 94.6 |
| C-H | CC(C)(C)CS[CH][N+](=O)[O-] + [H] (hydrogen atom) | 89.6 |
| C-N | [CH2]SCC(C)(C)C + O=[N+][O-] | 52.2 |

**CC(C)CSCBr**

| bond | radicals formed | bond dissociation enthalpy (kcal/mol) |
| --- | --- | --- |
| C-C | [CH3] (methyl radical) + C[CH]CSCBr | 86.9 |
| C-C | C[CH]C (isopropyl radical) + [CH2]SCBr | 82.4 |
| C-S | [CH2]C(C)C + [S]CBr | 76.3 |
| C-S | CC(C)C[S] + [CH2]Br | 72.9 |
| C-Br | [CH2]SCC(C)C + [Br] (bromine atom) | 62.6 |
| C-H | [CH2]C(C)CSCBr + [H] (hydrogen atom) | 102.0 |
| C-H | C[C](C)CSCBr + [H] (hydrogen atom) | 95.0 |
| C-H | CC(C)[CH]SCBr + [H] (hydrogen atom) | 94.5 |
| C-H | CC(C)CS[CH]Br + [H] (hydrogen atom) | 92.4 |

**CC(C)CSCC(=O)O**

| bond | radicals formed | bond dissociation enthalpy (kcal/mol) |
| --- | --- | --- |
| C-C | [CH3] (methyl radical) + C[CH]CSCC(=O)O | 88.3 |
| C-C | C[CH]C (isopropyl radical) + [CH2]SCC(=O)O | 82.0 |
| C-S | [CH2]C(C)C + O=C(O)C[S] | 76.0 |
| C-S | CC(C)C[S] + [CH2]C(=O)O | 68.5 |
| C-C | [CH2]SCC(C)C + O=[C]O | 83.8 |
| C-O | CC(C)CSC[C]=O + [OH] (hydroxyl radical) | 108.6 |
| C-H | [CH2]C(C)CSCC(=O)O + [H] (hydrogen atom) | 101.9 |
| C-H | C[C](C)CSCC(=O)O + [H] (hydrogen atom) | 95.2 |
| C-H | CC(C)[CH]SCC(=O)O + [H] (hydrogen atom) | 94.5 |
| C-H | CC(C)CS[CH]C(=O)O + [H] (hydrogen atom) | 84.8 |
| O-H | CC(C)CSCC([O])=O + [H] (hydrogen atom) | 106.3 |

**CC(C)CSCCO**

| bond | radicals formed | bond dissociation enthalpy (kcal/mol) |
| --- | --- | --- |
| C-C | [CH3] (methyl radical) + C[CH]CSCCO | 87.7 |
| C-C | C[CH]C (isopropyl radical) + [CH2]SCCO | 80.4 |
| C-S | [CH2]C(C)C + OCC[S] | 73.9 |
| C-S | CC(C)C[S] + [CH2]CO | 74.7 |
| C-C | [CH2]SCC(C)C + [CH2]O | 80.0 |
| C-O | [CH2]CSCC(C)C + [OH] (hydroxyl radical) | 94.6 |
| C-H | [CH2]C(C)CSCCO + [H] (hydrogen atom) | 101.9 |
| C-H | C[C](C)CSCCO + [H] (hydrogen atom) | 94.8 |
| C-H | CC(C)[CH]SCCO + [H] (hydrogen atom) | 92.9 |
| C-H | CC(C)CS[CH]CO + [H] (hydrogen atom) | 94.0 |
| C-H | CC(C)CSC[CH]O + [H] (hydrogen atom) | 93.6 |
| O-H | CC(C)CSCC[O] + [H] (hydrogen atom) | 106.7 |